Computed positions (Å), molecules relaxed and distorted. Atoms in the order of the SMILES, hydrogens last

## C=C[C@@H](N/C=C\CCl)c1ccc(C#N)cc1

Relaxed:
Positions:
C1 2.49 1.74 -0.65
C2 2.46 0.68 0.16
C3 1.38 -0.37 0.20
N4 0.86 -0.41 1.56
C5 -0.02 -1.42 1.90
C6 -0.83 -1.39 2.98
C7 -0.84 -0.26 3.93
Cl8 -1.54 1.26 3.21
C9 0.33 -0.18 -0.87
C10 0.58 -0.64 -2.16
C11 -0.35 -0.45 -3.18
C12 -1.55 0.21 -2.90
C13 -2.51 0.41 -3.94
N14 -3.28 0.57 -4.79
C15 -1.81 0.67 -1.61
C16 -0.88 0.47 -0.60
H17 3.30 2.45 -0.60
H18 1.71 1.92 -1.37
H19 3.26 0.52 0.88
H20 1.86 -1.34 0.02
H21 0.64 0.50 1.93
H22 -0.01 -2.27 1.24
H23 -1.48 -2.23 3.15
H24 -1.44 -0.47 4.81
H25 0.16 0.03 4.24
H26 1.51 -1.15 -2.38
H27 -0.15 -0.81 -4.18
H28 -2.75 1.17 -1.40
H29 -1.10 0.81 0.40

4.40 eV higher:
Positions:
C1 2.58 1.71 -0.68
C2 2.44 0.72 0.25
C3 1.35 -0.42 0.22
N4 0.81 -0.27 1.61
C5 -0.05 -1.38 1.98
C6 -0.88 -1.40 2.89
C7 -0.78 -0.21 3.90
Cl8 -1.54 1.28 3.19
C9 0.34 -0.28 -0.89
C10 0.56 -0.64 -2.17
C11 -0.30 -0.50 -3.11
C12 -1.61 0.05 -2.87
C13 -2.49 0.41 -3.90
N14 -3.13 0.59 -4.84
C15 -1.79 0.73 -1.53
C16 -0.83 0.46 -0.53
H17 3.32 2.49 -0.67
H18 1.59 1.89 -1.29
H19 3.25 0.43 0.88
H20 2.07 -1.33 -0.08
H21 0.66 0.56 1.99
H22 0.10 -2.36 1.17
H23 -1.44 -2.19 3.02
H24 -1.42 -0.33 4.82
H25 0.25 -0.06 4.30
H26 1.46 -1.15 -2.52
H27 -0.11 -0.89 -4.19
H28 -2.80 1.09 -1.46
H29 -1.08 0.75 0.35

## C=NC(=O)CCF

Relaxed:
Positions:
C1 -1.71 -1.29 0.45
N2 -1.24 -0.56 -0.47
C3 0.12 -0.74 -0.80
O4 0.56 -1.79 -1.20
C5 0.95 0.52 -0.71
C6 0.66 1.32 0.54
F7 0.90 0.52 1.65
H8 -2.77 -1.20 0.70
H9 -1.10 -2.00 1.00
H10 0.70 1.14 -1.58
H11 1.99 0.24 -0.77
H12 1.32 2.19 0.61
H13 -0.38 1.64 0.58

0.38 eV higher:
Positions:
C1 -1.71 -1.30 0.44
N2 -1.26 -0.57 -0.46
C3 0.10 -0.76 -0.81
O4 0.52 -1.76 -1.19
C5 0.98 0.52 -0.76
C6 0.68 1.31 0.55
F7 0.92 0.50 1.63
H8 -2.77 -1.20 0.69
H9 -1.12 -2.00 1.01
H10 0.69 1.19 -1.59
H11 1.97 0.26 -0.78
H12 1.33 2.17 0.57
H13 -0.38 1.64 0.58